Calculated positions (pm) and forces (nN, ±0.014), a distorted molecule. Atoms in the order of the SMILES, hydrogens last

# OB(O)C1=C[C@@H](CCl)C1

Energy above the relaxed shape: 44 zJ

| atom | x (pm) | y (pm) | z (pm) | Fx (nN) | Fy (nN) | Fz (nN) |
| --- | --- | --- | --- | --- | --- | --- |
| O1 | 128.6 | -184.9 | 225.0 | 2.073 | -2.496 | 3.499 |
| B2 | 141.6 | -154.2 | 96.7 | -0.024 | 1.126 | -1.548 |
| O3 | 250.8 | -199.3 | 28.0 | -0.213 | 0.460 | -1.164 |
| C4 | 32.6 | -61.8 | 33.4 | -3.084 | 1.127 | -0.386 |
| C5 | -86.9 | -7.8 | 79.7 | 2.451 | -1.735 | 0.296 |
| C6 | -125.0 | 55.4 | -53.3 | 2.049 | 0.246 | 1.138 |
| C7 | -127.6 | 204.7 | -49.0 | -0.863 | 1.531 | 0.221 |
| Cl8 | -141.2 | 274.5 | -216.3 | 0.100 | -0.305 | 0.754 |
| C9 | 6.8 | -5.9 | -110.3 | 1.705 | 1.951 | 3.092 |
| H10 | 204.4 | -241.3 | 258.8 | -2.358 | 1.742 | -1.116 |
| H11 | 248.9 | -164.2 | -62.1 | 0.297 | -0.477 | 0.574 |
| H12 | -134.4 | -15.8 | 179.9 | 0.441 | 0.404 | -1.481 |
| H13 | -213.6 | 18.3 | -96.3 | -1.790 | -0.844 | -1.009 |
| H14 | -214.3 | 244.1 | 7.9 | 0.710 | -0.490 | -0.659 |
| H15 | -37.4 | 246.1 | -3.5 | -0.029 | -0.164 | -0.352 |
| H16 | -2.4 | -79.1 | -184.7 | -0.479 | -1.543 | -1.805 |
| H17 | 83.5 | 69.1 | -139.8 | -0.985 | -0.534 | -0.051 |

Bond to hydrogen, length, relaxed length, force on H away from its neighbour:
O1–H10 100.3 96.0 -3.136
O3–H11 96.7 95.7 -0.714
C5–H12 111.2 108.2 -1.552
C6–H13 105.2 109.0 2.217
C7–H14 110.9 108.6 -1.067
C7–H15 109.2 108.8 -0.233
C9–H16 104.8 109.0 2.402
C9–H17 111.3 109.1 -1.026